Bond lengths and angles (computed, gas phase, atoms numbered as in the SMILES, hydrogens last)

O=[N+]([O-])[C@H]1CC[C@@H]1c1ccc(Cl)cc1:

bond: length (Å)
O1=N2: 1.224
N2-O3: 1.221
N2-C4: 1.490
C4-C5: 1.531
C5-C6: 1.546
C6-C7: 1.548
C7-C8: 1.497
C8:C9: 1.395
C9:C10: 1.390
C10:C11: 1.388
C11-Cl12: 1.731
C11:C13: 1.388
C13:C14: 1.390
C7-C4: 1.542
C14:C8: 1.393

angle: value (degrees)
O1-N2-O3: 125.1
O1-N2-C4: 117.4
O3-N2-C4: 117.5
N2-C4-C5: 117.5
N2-C4-C7: 115.7
C5-C4-C7: 88.9
C4-C5-C6: 87.8
C5-C6-C7: 88.2
C6-C7-C8: 120.4
C6-C7-C4: 87.3
C8-C7-C4: 118.9
C7-C8-C9: 120.8
C7-C8-C14: 120.4
C9-C8-C14: 118.8

O=[N+]([O-])[C@H]1CC[C@H]1c1ccncc1:

bond: length (Å)
O1=N2: 1.222
N2-O3: 1.222
N2-C4: 1.490
C4-C5: 1.536
C5-C6: 1.544
C6-C7: 1.545
C7-C8: 1.497
C8:C9: 1.394
C9:C10: 1.388
C10:N11: 1.336
N11:C12: 1.334
C12:C13: 1.390
C7-C4: 1.560
C13:C8: 1.390

angle: value (degrees)
O1-N2-O3: 125.2
O1-N2-C4: 118.0
O3-N2-C4: 116.8
N2-C4-C5: 113.1
N2-C4-C7: 111.0
C5-C4-C7: 88.3
C4-C5-C6: 89.9
C5-C6-C7: 88.5
C6-C7-C8: 120.9
C6-C7-C4: 89.0
C8-C7-C4: 119.7
C7-C8-C9: 121.0
C7-C8-C13: 121.6
C9-C8-C13: 117.4

O=[N+]([O-])[C@H]1CC[C@@H]1c1ccncc1:

bond: length (Å)
O1=N2: 1.222
N2-O3: 1.220
N2-C4: 1.490
C4-C5: 1.531
C5-C6: 1.546
C6-C7: 1.550
C7-C8: 1.498
C8:C9: 1.394
C9:C10: 1.389
C10:N11: 1.336
N11:C12: 1.333
C12:C13: 1.391
C7-C4: 1.535
C13:C8: 1.391

angle: value (degrees)
O1-N2-O3: 125.4
O1-N2-C4: 118.2
O3-N2-C4: 116.3
N2-C4-C5: 116.0
N2-C4-C7: 118.2
C5-C4-C7: 90.0
C4-C5-C6: 87.3
C5-C6-C7: 88.9
C6-C7-C8: 120.0
C6-C7-C4: 87.0
C8-C7-C4: 119.3
C7-C8-C9: 121.4
C7-C8-C13: 121.3
C9-C8-C13: 117.3

O=[N+]([O-])c1ccc([C@H]2CC[C@H]2Br)cc1:

bond: length (Å)
O1=N2: 1.222
N2-O3: 1.223
N2-C4: 1.467
C4:C5: 1.388
C5:C6: 1.385
C6:C7: 1.397
C7-C8: 1.495
C8-C9: 1.544
C9-C10: 1.544
C10-C11: 1.538
C11-Br12: 1.943
C7:C13: 1.393
C13:C14: 1.390
C14:C4: 1.384
C11-C8: 1.550

angle: value (degrees)
O1-N2-O3: 124.7
O1-N2-C4: 117.6
O3-N2-C4: 117.6
N2-C4-C5: 118.9
N2-C4-C14: 118.9
C5-C4-C14: 122.3
C4-C5-C6: 118.4
C5-C6-C7: 121.0
C6-C7-C8: 119.9
C6-C7-C13: 119.1
C8-C7-C13: 121.0
C7-C8-C9: 121.5
C7-C8-C11: 121.2
C9-C8-C11: 88.3